# Enthalpies of isomers (calculated, isolated molecules, 298.15 K)

## C8H11NO (±0.009 eV)

isomer                    enthalpy above the lowest of these (eV)
N[C@@H]1CC[C@H]1c1ccco1   0.000
N[C@@H]1CC[C@@H]1c1ccco1  0.007

## C13H16O2 (±0.011 eV)

isomer                            enthalpy above the lowest of these (eV)
O=C1CC[C@@H](CO)C[C@H]1c1ccccc1   0.000
O=C1CC[C@@H](CO)C[C@@H]1c1ccccc1  0.068

## C16H25FN2O3S2 (±0.015 eV)

isomer                                                   enthalpy above the lowest of these (eV)
O=C(NC1CCCCCC1)[C@@]12CCS[C@@]13N[C@H](F)C[C@@]3(CO)SO2  0.000
O=C(NC1CCCCCC1)[C@@]12CCS[C@]13N[C@@H](F)C[C@]3(CO)SO2   0.701
O=C(NC1CCCCCC1)[C@@]12CCS[C@@]13N[C@@H](F)C[C@]3(CO)SO2  0.943

## C8H11F3OS (±0.01 eV)

isomer                          enthalpy above the lowest of these (eV)
CS[C@@H]1C=CCC[C@H]1OC(F)(F)F   0.000
CS[C@@H]1C=CCC[C@@H]1OC(F)(F)F  0.032

## C6H4F3NO (±0.02 eV)

isomer                   enthalpy above the lowest of these (eV)
O=c1cc(C(F)(F)F)cc[nH]1  0.000
FC(F)(F)Oc1ccccn1        0.246
O=Cn1cccc1C(F)(F)F       0.513
FC(F)(F)Oc1cccnc1        0.527
N#CCCC(=C=O)C(F)(F)F     1.312

## C5H6F3N3 (±0.02 eV)

isomer                      enthalpy above the lowest of these (eV)
FC(F)(F)CNc1ncc[nH]1        0.000
NCn1ccnc1C(F)(F)F           0.236
CNc1cn(C(F)(F)F)cn1         0.353
Cc1n[nH]c(C(F)(F)F)c1N      0.388
NCc1cc(C(F)(F)F)n[nH]1      0.479
CNc1n[nH]cc1C(F)(F)F        0.543
NCc1cc(C(F)(F)F)[nH]n1      0.596
[N-]=[N+]=NC/C=C/CC(F)(F)F  2.160